Computed enthalpies of isomers (isolated molecules, 298.15 K)

C10H13NO (±0.9 kJ/mol):

| isomer | relative enthalpy (kJ/mol) |
| --- | --- |
| CC[C@@H]1C[N@@]1Oc1ccccc1 | 0 |
| CC[C@@H]1C[N@]1Oc1ccccc1 | 5 |

C9H13ClO2 (±2 kJ/mol):

| isomer | relative enthalpy (kJ/mol) |
| --- | --- |
| O=C(O)[C@@]1(Cl)C[C@H]2CCC[C@H]2C1 | 0 |
| O=C1OC[C@@H](C2CCC2)[C@H]1CCl | 124 |
| C=C[C@@H](CC(=O)O)C[C@H](Cl)C=C | 129 |
| C=C[C@@H](Cl)C[C@@H](C=C)OC(C)=O | 155 |
| O=C(CCl)CCC(=O)C1CCC1 | 161 |
| O=C(CCCl)C(=O)CC1CCC1 | 182 |
| C=C[C@@H](OC(=O)CCCl)C1CC1 | 193 |
| C=C[C@@H](CCl)OC(=O)CC1CC1 | 199 |
| C=CO[C@@H](/C=C/CCl)CC(C)=O | 227 |
| C=C[C@@H](Cl)OC/C=C/CC(C)=O | 230 |
| C=C[C@@H](OC/C=C/CCl)C(C)=O | 252 |
| OCCC#C[C@@]1(Cl)CCCCO1 | 269 |

C19H29N (±1.3 kJ/mol):

| isomer | relative enthalpy (kJ/mol) |
| --- | --- |
| c1ccc(CC[C@@H]2CCC[C@H]3CCCCN[C@@H]3C2)cc1 | 0 |
| c1ccc(CC[C@@H]2CCC[C@H]3CCCCN[C@H]3C2)cc1 | 1 |
| c1ccc(CC[C@@H]2CCC[C@@H]3CCCCN[C@@H]3C2)cc1 | 3 |
| c1ccc(CC[C@@H]2CCC[C@@H]3CCCCN[C@H]3C2)cc1 | 7 |

C4H7N3O4 (±0.9 kJ/mol):

| isomer | relative enthalpy (kJ/mol) |
| --- | --- |
| CN(/C=C/[N+](=O)[O-])C[N+](=O)[O-] | 0 |
| CN(/C=C\[N+](=O)[O-])C[N+](=O)[O-] | 25 |

C6H12N2O (±0.8 kJ/mol):

| isomer | relative enthalpy (kJ/mol) |
| --- | --- |
| C/C(=C\C(N)=O)N(C)C | 0 |
| C/C(=C/C(N)=O)N(C)C | 14 |

C10H12ClNO2S (±3 kJ/mol):

| isomer | relative enthalpy (kJ/mol) |
| --- | --- |
| Oc1ccc(Cl)c(O[C@@H]2CCSCN2)c1 | 0 |
| CC(C)(CC=O)CC(=O)c1sncc1Cl | 14 |
| C=Cc1ccc(C[C@@H](Cl)S(C)(=O)=O)nc1 | 39 |
| O=S(=O)(NCCl)c1cccc(C2CC2)c1 | 65 |
| O=S(=O)(NCC1CC1)c1cccc(Cl)c1 | 75 |